# Calculated enthalpies of homolysis of CSc1ccc2nc(C3CC3)[nH]c2c1 (gas phase, 298.15 K, ±0.6 kcal/mol)

{"bond": "C-S", "radicals_formed": "[CH3] + [S]c1ccc2nc(C3CC3)[nH]c2c1", "enthalpy_of_homolysis_kcal_per_mol": 64.3}
{"bond": "C-S", "radicals_formed": "C[S] + [c]1ccc2nc(C3CC3)[nH]c2c1", "enthalpy_of_homolysis_kcal_per_mol": 86.2}
{"bond": "N-H", "radicals_formed": "CSc1ccc2c(c1)[N]C(C1CC1)=N2 + [H]", "enthalpy_of_homolysis_kcal_per_mol": 92.3}
{"bond": "C-H", "radicals_formed": "[CH2]Sc1ccc2nc(C3CC3)[nH]c2c1 + [H]", "enthalpy_of_homolysis_kcal_per_mol": 93.3}
{"bond": "C-H", "radicals_formed": "CSc1ccc2nc([C]3CC3)[nH]c2c1 + [H]", "enthalpy_of_homolysis_kcal_per_mol": 100.1}
{"bond": "C-H", "radicals_formed": "CSc1ccc2nc(C3[CH]C3)[nH]c2c1 + [H]", "enthalpy_of_homolysis_kcal_per_mol": 109.0}
{"bond": "C-H", "radicals_formed": "CSc1[c]cc2nc(C3CC3)[nH]c2c1 + [H]", "enthalpy_of_homolysis_kcal_per_mol": 112.4}
{"bond": "C-H", "radicals_formed": "CSc1[c]c2[nH]c(C3CC3)nc2cc1 + [H]", "enthalpy_of_homolysis_kcal_per_mol": 114.0}
{"bond": "C-H", "radicals_formed": "CSc1c[c]c2nc(C3CC3)[nH]c2c1 + [H]", "enthalpy_of_homolysis_kcal_per_mol": 114.3}
{"bond": "C-C", "radicals_formed": "CSc1ccc2n[c][nH]c2c1 + [CH]1CC1", "enthalpy_of_homolysis_kcal_per_mol": 120.0}